**Computed reaction enthalpies from bond strengths (isolated molecules, 298.15 K, bond dissociation enthalpies in kJ/mol, ±2 kJ/mol)**

CC(C)(C)c1cnc(CO)nc1 + ClCl → CC(C)(C)c1cnc(CO)nc1Cl + Cl: ΔH -117.1 kJ/mol
  broken: C-H in CC(C)(C)c1cnc(CO)nc1 439.7, Cl-Cl in ClCl 242.0
  formed: C-Cl in CC(C)(C)c1cnc(CO)nc1Cl 367.7, H-Cl in Cl 431.1